**Acidities (calculated, gas phase, 298.15 K, from a machine-learned potential, ±2 kJ/mol)**

C=CC(OCC=CCC(=O)O)P(C)C:

ion formed: atom | deprotonation enthalpy (kJ/mol)
C=CC(OCC=CCC(=O)[O-])P(C)C: O | 1393.1
C=CC(OCC=C[CH-]C(=O)O)P(C)C: C | 1442.5

CN(C)CS(C)(=O)=O:

[CH2-]S(=O)(=O)CN(C)C: C | 1530.3
CN(C)[CH-]S(C)(=O)=O: C | 1542.6